Enthalpies of isomers (calculated, gas phase, 298.15 K)

**C8H15NO (±0.8 kJ/mol)**

isomer: enthalpy above the lowest of these (kJ/mol)
- CC(=O)N/C=C/C(C)(C)C: 0
- CC(=O)N/C=C\C(C)(C)C: 11

**C14H19NO3S (±1.2 kJ/mol)**

- O=S(=O)(Nc1ccccc1)[C@]12CCCC[C@H]1COC2: 0
- O=S(=O)(Nc1ccccc1)[C@]12CCCC[C@@H]1COC2: 24

**C11H9F3O2 (±1.1 kJ/mol)**

- FC(F)(F)c1ccc([C@H]2O[C@@H]2[C@@H]2CO2)cc1: 0
- FC(F)(F)c1ccc([C@H]2O[C@@H]2[C@H]2CO2)cc1: 3
- FC(F)(F)c1ccc([C@H]2O[C@H]2[C@@H]2CO2)cc1: 6
- FC(F)(F)c1ccc([C@H]2O[C@H]2[C@H]2CO2)cc1: 11

**C7H15NOS (±0.8 kJ/mol)**

- C[C@]1(NO)CCCC[C@@H]1S: 0
- C[C@]1(NO)CCCC[C@H]1S: 1

**C11H14O2 (±2 kJ/mol)**

- CCCCc1cccc(C(=O)O)c1: 0
- Cc1ccc(CC(=O)CCO)cc1: 80
- COC/C=C/c1cccc(OC)c1: 228
- C#CC/C=C/OCC(=C)CC(C)=O: 404

**C10H18FN3O2 (±1.1 kJ/mol)**

- O[C@]12C[C@H]3[C@@H](NCN[C@H]3F)NC[C@@H]1CCO2: 0
- O[C@]12C[C@H]3[C@@H](NCN[C@@H]3F)NC[C@H]1CCO2: 18
- O[C@]12C[C@H]3[C@H](NCN[C@@H]3F)NC[C@@H]1CCO2: 24
- O[C@]12C[C@H]3[C@@H](NCN[C@@H]3F)NC[C@@H]1CCO2: 28